Conformers, computed (isolated molecules, atoms numbered as in the SMILES, hydrogens last, ±0.1 kcal/mol)

**CC(=O)[C@@]1(/C=C/N(C)CF)CN(CN)C[C@]1(O)S(C)(=O)=O**

conformer,shape,ΔE (kcal/mol)
1,C1-C2-C4-C5 -71°; C2-C4-C5-C6 -32°; C5-C6-N7-C8 -3°; C6-N7-C9-F10 80°; C11-N12-C13-N14 -172°; hydrogen bond O17-H···O3 1.82 Å,0.00
2,C1-C2-C4-C5 -7°; C2-C4-C5-C6 134°; C5-C6-N7-C8 -142°; C6-N7-C9-F10 -75°; C11-N12-C13-N14 -172°; hydrogen bond O17-H···O3 1.74 Å,2.06
3,C1-C2-C4-C5 50°; C2-C4-C5-C6 136°; C5-C6-N7-C8 145°; C6-N7-C9-F10 73°; C11-N12-C13-N14 -176°; hydrogen bond O17-H···O21 2.18 Å,4.81
4,C1-C2-C4-C5 -63°; C2-C4-C5-C6 -37°; C5-C6-N7-C8 -3°; C6-N7-C9-F10 78°; C11-N12-C13-N14 -63°; hydrogen bond O17-H···O3 1.80 Å,5.24
5,C1-C2-C4-C5 -119°; C2-C4-C5-C6 -5°; C5-C6-N7-C8 -167°; C6-N7-C9-F10 73°; C11-N12-C13-N14 -174°; hydrogen bond O17-H···O20 2.21 Å,6.14

**CC(=O)[C@@]1(/C=C\N(C)CF)CN(CN)C[C@@]1(O)S(C)(=O)=O**

conformer,shape,ΔE (kcal/mol)
1,C1-C2-C4-C5 41°; C2-C4-C5-C6 43°; C5-C6-N7-C8 -136°; C6-N7-C9-F10 69°; C11-N12-C13-N14 -65°; hydrogen bond O17-H···N14 1.79 Å,0.00
2,C1-C2-C4-C5 27°; C2-C4-C5-C6 87°; C5-C6-N7-C8 -56°; C6-N7-C9-F10 73°; C11-N12-C13-N14 -175°; hydrogen bond O17-H···N12 2.14 Å,1.78
3,C1-C2-C4-C5 33°; C2-C4-C5-C6 45°; C5-C6-N7-C8 -140°; C6-N7-C9-F10 69°; C11-N12-C13-N14 -174°; hydrogen bond O17-H···N12 2.20 Å,4.76
4,C1-C2-C4-C5 26°; C2-C4-C5-C6 83°; C5-C6-N7-C8 161°; C6-N7-C9-F10 -67°; C11-N12-C13-N14 84°; hydrogen bond N14-H···O3 2.27 Å,6.32

**CC(=O)[C@@]1(/C=C\N(C)CF)CN(CN)C[C@]1(O)S(C)(=O)=O**

conformer,shape,ΔE (kcal/mol)
1,C1-C2-C4-C5 54°; C2-C4-C5-C6 32°; C5-C6-N7-C8 -133°; C6-N7-C9-F10 -70°; C11-N12-C13-N14 67°; hydrogen bond N14-H···O3 2.10 Å; hydrogen bond O17-H···N14 1.72 Å,0.00
2,C1-C2-C4-C5 47°; C2-C4-C5-C6 152°; C5-C6-N7-C8 124°; C6-N7-C9-F10 -65°; C11-N12-C13-N14 68°; hydrogen bond N14-H···O3 2.13 Å; hydrogen bond O17-H···N14 1.72 Å,0.19
3,C1-C2-C4-C5 56°; C2-C4-C5-C6 32°; C5-C6-N7-C8 81°; C6-N7-C9-F10 72°; C11-N12-C13-N14 64°; hydrogen bond N14-H···O3 2.14 Å; hydrogen bond O17-H···N14 1.72 Å,0.50
4,C1-C2-C4-C5 54°; C2-C4-C5-C6 83°; C5-C6-N7-C8 135°; C6-N7-C9-F10 -67°; C11-N12-C13-N14 -167°,4.15
5,C1-C2-C4-C5 33°; C2-C4-C5-C6 61°; C5-C6-N7-C8 171°; C6-N7-C9-F10 78°; C11-N12-C13-N14 -175°,5.32

**CC(=O)[C@@]1(/C=N/O)CNCSC1**

conformer,shape,ΔE (kcal/mol)
1,C1-C2-C4-C5 76°; C2-C4-C5-N6 -113°; C5-N6-O7-H17 179°; C2 on C4 axial; C5 on C4 equatorial,0.00
2,C1-C2-C4-C5 74°; C2-C4-C5-N6 9°; C5-N6-O7-H17 -179°; C2 on C4 axial; C5 on C4 equatorial,0.84
3,C1-C2-C4-C5 -38°; C2-C4-C5-N6 100°; C5-N6-O7-H17 -178°; C2 on C4 equatorial; C5 on C4 axial,1.39
4,C1-C2-C4-C5 -71°; C2-C4-C5-N6 99°; C5-N6-O7-H17 -178°; C2 on C4 equatorial; C5 on C4 axial,1.44

**CC(=O)[C@@]1(/C=N\O)CNCSC1**

conformer,shape,ΔE (kcal/mol)
1,C1-C2-C4-C5 36°; C2-C4-C5-N6 55°; C5-N6-O7-H17 180°; C2 on C4 equatorial; C5 on C4 axial,0.00
2,C1-C2-C4-C5 73°; C2-C4-C5-N6 -177°; C5-N6-O7-H17 -179°; C2 on C4 axial; C5 on C4 equatorial,1.30
3,C1-C2-C4-C5 -131°; C2-C4-C5-N6 54°; C5-N6-O7-H17 -175°; C2 on C4 equatorial; C5 on C4 axial,1.54
4,C1-C2-C4-C5 35°; C2-C4-C5-N6 57°; C5-N6-O7-H17 179°,3.64
5,C1-C2-C4-C5 -30°; C2-C4-C5-N6 -58°; C5-N6-O7-H17 -179°,4.40

**CC(=O)[C@@]1(C=O)C[C@@](NC(=O)c2cc(Cl)sn2)(S(C)(=O)=O)N[C@H]1Cl**

conformer,shape,ΔE (kcal/mol)
1,C1-C2-C4-C5 63°; C2-C4-C5-O6 103°; C7-C8-N9-C10 39°; C8-N9-C10-O11 15°; N9-C10-C12-C13 -180°; hydrogen bond N22-H···O20 2.25 Å,0.00
2,C1-C2-C4-C5 -127°; C2-C4-C5-O6 122°; C7-C8-N9-C10 -162°; C8-N9-C10-O11 -17°; N9-C10-C12-C13 180°,0.04
3,C1-C2-C4-C5 61°; C2-C4-C5-O6 -91°; C7-C8-N9-C10 47°; C8-N9-C10-O11 -16°; N9-C10-C12-C13 179°,0.66
4,C1-C2-C4-C5 38°; C2-C4-C5-O6 24°; C7-C8-N9-C10 -153°; C8-N9-C10-O11 20°; N9-C10-C12-C13 -180°; hydrogen bond N22-H···O11 2.03 Å,2.77
5,C1-C2-C4-C5 62°; C2-C4-C5-O6 -96°; C7-C8-N9-C10 44°; C8-N9-C10-O11 -5°; N9-C10-C12-C13 177°; hydrogen bond N22-H···O20 2.29 Å,3.83